# Reaction thermochemistry, computed (gas phase, 298.15 K, machine-learned potential, ±0.8 kcal/mol)

reaction: type | heat of reaction (kcal/mol) | ΔG (kcal/mol) | log10 K
- Cc1nnn(B(O)O)c1O + chlorine (ClCl) → OB(O)n1nnc(CCl)c1O + hydrogen chloride (Cl): chlorination of a saturated carbon | -26.4 | -25.4 | 18.6
- Cc1nnn(C=NO)c1N + chlorine (ClCl) → Nc1c(CCl)nnn1C=NO + hydrogen chloride (Cl): chlorination of a saturated carbon | -28.3 | -27.2 | 19.9
- Cc1nnn(C=NO)c1N + hydrogen ([H][H]) → Cc1nnn(CNO)c1N: hydrogenation of the C=N bond | -17.4 | -8.6 | 6.3
- Cc1nnnc(SC(=O)O)c1C(F)F + methane (C) → Cc1nnnc(SC(=O)O)c1C + FCF: exchange of groups with methane | -1.5 | -3.6 | 2.7
- Cc1nnnc(SC(=O)O)c1C(F)F + methanol (CO) → COC(=O)Sc1nnnc(C)c1C(F)F + water (O): esterification with methanol | -1.8 | -0.8 | 0.6
- Cc1nnnc(SC(=O)O)c1C(F)F + methylamine (CN) → CNC(=O)Sc1nnnc(C)c1C(F)F + water (O): condensation of the acid with methylamine | -6.2 | -5.7 | 4.1
- Cc1nnnc(SC(=O)O)c1C(F)F + hydrogen peroxide (OO) → Cc1nnnc(S(=O)C(=O)O)c1C(F)F + water (O): oxidation of the sulfur atom with hydrogen peroxide | -36.2 | -34.5 | 25.3
- Cc1nnnc(SC(=O)O)c1C(F)F + chlorine (ClCl) → Cc1nnnc(SC(=O)O)c1C(F)(F)Cl + hydrogen chloride (Cl): chlorination of a saturated carbon | -20.6 | -19.5 | 14.3
- Cc1nnnc(SC(=O)O)c1C(F)F + chlorine (ClCl) → O=C(O)Sc1nnnc(CCl)c1C(F)F + hydrogen chloride (Cl): chlorination of a saturated carbon | -17.7 | -17.0 | 12.5
- Cc1nnncc1CN + chlorine (ClCl) → NCc1cnnnc1CCl + hydrogen chloride (Cl): chlorination of a saturated carbon | -25.8 | -24.8 | 18.2
- Cc1nnncc1CN + chlorine (ClCl) → Cc1nnnc(Cl)c1CN + hydrogen chloride (Cl): chlorination of the aromatic ring | -29.2 | -28.5 | 20.9
- Cc1nnncc1CN + chlorine (ClCl) → Cc1nnncc1C(N)Cl + hydrogen chloride (Cl): chlorination of a saturated carbon | -32.1 | -31.2 | 22.8
- Cc1nnncc1CN + methane (C) → methylamine (CN) + Cc1cnnnc1C: exchange of groups with methane | 3.1 | 1.1 | -0.8
- Cc1nnncc1CN + nitric acid (O[N+](=O)[O-]) → Cc1nnnc([N+](=O)[O-])c1CN + water (O): nitration of the aromatic ring with nitric acid | -24.4 | -22.7 | 16.6
- Cc1nnoc1C(=O)c1cccc2[nH]nnc12 + nitric acid (O[N+](=O)[O-]) → Cc1nnoc1C(=O)c1ccc([N+](=O)[O-])c2[nH]nnc12 + water (O): nitration of the aromatic ring with nitric acid | -29.7 | -27.9 | 20.4
- Cc1nnoc1C(=O)c1cccc2[nH]nnc12 + hydroxylamine (NO) → Cc1nnoc1C(=NO)c1cccc2[nH]nnc12 + water (O): oxime formation | -12.3 | -10.4 | 7.7
- Cc1nnoc1C(=O)c1cccc2[nH]nnc12 + water (O) → Cc1nnoc1C(O)(O)c1cccc2[nH]nnc12: hydration of the carbonyl group | -4.8 | 7.2 | -5.3
- Cc1nnoc1C(=O)c1cccc2[nH]nnc12 + hydrogen cyanide (C#N) → Cc1nnoc1C(O)(C#N)c1cccc2[nH]nnc12: addition of hydrogen cyanide to the carbonyl group | -8.7 | 3.1 | -2.3
- Cc1nnoc1C(=O)c1cccc2[nH]nnc12 + chlorine (ClCl) → Cc1nnoc1C(=O)c1c(Cl)ccc2[nH]nnc12 + hydrogen chloride (Cl): chlorination of the aromatic ring | -25.3 | -25.0 | 18.3
- Cc1nnoc1C(=O)c1cccc2[nH]nnc12 + hydrogen ([H][H]) → Cc1nnoc1C(O)c1cccc2[nH]nnc12: hydrogenation of the C=O bond | -18.2 | -9.2 | 6.7
- Cc1nnoc1C(=O)c1cccc2[nH]nnc12 + chlorine (ClCl) → Cc1nnoc1C(=O)c1ccc(Cl)c2[nH]nnc12 + hydrogen chloride (Cl): chlorination of the aromatic ring | -28.5 | -27.8 | 20.4
- Cc1nnsc1[N+](=O)[O-] + 3 hydrogen ([H][H]) → Cc1nnsc1N + 2 water (O): reduction of the nitro group with hydrogen | -116.1 | -113.2 | 83.0
- Cc1nnsc1[N+](=O)[O-] + chlorine (ClCl) → O=[N+]([O-])c1snnc1CCl + hydrogen chloride (Cl): chlorination of a saturated carbon | -23.4 | -22.6 | 16.6